**Conformers of c1cnc(CN[C@H]2CC[C@@H]3CCCCCC[C@@H]3C2)cn1, computed (isolated molecules, atoms numbered as in the SMILES, hydrogens last, machine-learned potential, ±0.4 kJ/mol)**

| conformer | shape | relative energy (kJ/mol) |
| --- | --- | --- |
| 1 | N3-C4-C5-N6 129°; C4-C5-N6-C7 -180°; C5-N6-C7-C8 163°; N6 on C7 axial; C11 on C10 axial; C16 on C17 equatorial | 0.0 |
| 2 | N3-C4-C5-N6 -148°; C4-C5-N6-C7 73°; C5-N6-C7-C8 64°; N6 on C7 axial; C11 on C10 axial; C16 on C17 equatorial | 1.2 |
| 3 | N3-C4-C5-N6 -46°; C4-C5-N6-C7 -78°; C5-N6-C7-C8 70°; N6 on C7 axial; C11 on C10 axial; C16 on C17 equatorial | 2.1 |
| 4 | N3-C4-C5-N6 -96°; C4-C5-N6-C7 -174°; C5-N6-C7-C8 165°; N6 on C7 axial; C11 on C10 axial; C16 on C17 equatorial | 5.3 |
| 5 | N3-C4-C5-N6 -92°; C4-C5-N6-C7 177°; C5-N6-C7-C8 60°; N6 on C7 axial; C11 on C10 axial; C16 on C17 equatorial | 8.9 |